## Enthalpies of isomers of C4H5F3S, calculated (isolated molecules, 298.15 K, machine-learned potential, ±0.8 kJ/mol)

isomer: relative enthalpy (kJ/mol)
C/C(S)=C\C(F)(F)F: 0
C/C(S)=C/C(F)(F)F: 1